**Heats of reaction, calculated (isolated molecules, 298.15 K, ±0.8 kcal/mol)**

{"reaction": "O=C(O)c1cccc(C=CCS)c1 + ClCl (chlorine) → O=C(O)c1cccc(C=CCS)c1Cl + Cl (hydrogen chloride)", "type": "chlorination of the aromatic ring", "delta_h_kcal_per_mol": -22.9, "gibbs_energy_of_reaction_kcal_per_mol": -22.2}
{"reaction": "O=C(O)c1cccc(C=CCS)c1 + [H][H] (hydrogen) → O=C(O)c1cccc(CCCS)c1", "type": "hydrogenation of the C=C bond", "delta_h_kcal_per_mol": -26.8, "gibbs_energy_of_reaction_kcal_per_mol": -17.6}
{"reaction": "O=C(O)c1cccc(C=CC[N+](=O)[O-])c1 + O[N+](=O)[O-] (nitric acid) → O=C(O)c1cc(C=CC[N+](=O)[O-])cc([N+](=O)[O-])c1 + O (water)", "type": "nitration of the aromatic ring with nitric acid", "delta_h_kcal_per_mol": -28.4, "gibbs_energy_of_reaction_kcal_per_mol": -26.9}
{"reaction": "O=C(O)c1cccc(C=CC[N+](=O)[O-])c1 + CN (methylamine) → CNC(=O)c1cccc(C=CC[N+](=O)[O-])c1 + O (water)", "type": "condensation of the acid with methylamine", "delta_h_kcal_per_mol": -5.9, "gibbs_energy_of_reaction_kcal_per_mol": -5.1}
{"reaction": "O=CCC=Cc1cccc(-c2ccccc2)c1 + ClCl (chlorine) → O=CC(Cl)C=Cc1cccc(-c2ccccc2)c1 + Cl (hydrogen chloride)", "type": "chlorination of a saturated carbon", "delta_h_kcal_per_mol": -27.5, "gibbs_energy_of_reaction_kcal_per_mol": -26.8}
{"reaction": "O=CCC=Cc1cccc(-c2ccccc2)c1 + Cl (hydrogen chloride) → O=CCC(Cl)Cc1cccc(-c2ccccc2)c1", "type": "addition of hydrogen chloride to the C=C bond", "delta_h_kcal_per_mol": -13.8, "gibbs_energy_of_reaction_kcal_per_mol": -2.2}
{"reaction": "O=CCC=Cc1cccc(Br)c1 + [H][H] (hydrogen) → OCCC=Cc1cccc(Br)c1", "type": "hydrogenation of the C=O bond", "delta_h_kcal_per_mol": -18.4, "gibbs_energy_of_reaction_kcal_per_mol": -9.5}
{"reaction": "O=CCC=Cc1cccc(Br)c1 + C#N (hydrogen cyanide) → N#CC(O)CC=Cc1cccc(Br)c1", "type": "addition of hydrogen cyanide to the carbonyl group", "delta_h_kcal_per_mol": -14.8, "gibbs_energy_of_reaction_kcal_per_mol": -3.1}
{"reaction": "O=CCC=Cc1cccc(C(F)(F)F)c1 + Br (hydrogen bromide) → O=CCC(Br)Cc1cccc(C(F)(F)F)c1", "type": "addition of hydrogen bromide to the C=C bond", "delta_h_kcal_per_mol": -15.7, "gibbs_energy_of_reaction_kcal_per_mol": -3.7}
{"reaction": "O=CCC=Cc1cccc(C(F)(F)F)c1 + [H][H] (hydrogen) → O=CCCCc1cccc(C(F)(F)F)c1", "type": "hydrogenation of the C=C bond", "delta_h_kcal_per_mol": -27.7, "gibbs_energy_of_reaction_kcal_per_mol": -18.3}
{"reaction": "O=CCC=Cc1cccc(C=O)c1 + NO (hydroxylamine) → O=CCC=Cc1cccc(C=NO)c1 + O (water)", "type": "oxime formation", "delta_h_kcal_per_mol": -12.2, "gibbs_energy_of_reaction_kcal_per_mol": -11.1}
{"reaction": "O=CCC=Cc1cccc(C=O)c1 + OO (hydrogen peroxide) → O=CCC=Cc1cccc(C(=O)O)c1 + O (water)", "type": "oxidation of the C(=O)-H group with hydrogen peroxide", "delta_h_kcal_per_mol": -87.1, "gibbs_energy_of_reaction_kcal_per_mol": -85.6}
{"reaction": "O=CCC=Cc1cccc(Cl)c1 + O (water) → OC(O)CC=Cc1cccc(Cl)c1", "type": "hydration of the carbonyl group", "delta_h_kcal_per_mol": -9.0, "gibbs_energy_of_reaction_kcal_per_mol": 2.8}
{"reaction": "O=CCC=Cc1cccc(Cl)c1 + NO (hydroxylamine) → ON=CCC=Cc1cccc(Cl)c1 + O (water)", "type": "oxime formation", "delta_h_kcal_per_mol": -13.1, "gibbs_energy_of_reaction_kcal_per_mol": -11.5}
{"reaction": "O=CCC=Cc1cccc(O)c1 + CN (methylamine) → CN=CCC=Cc1cccc(O)c1 + O (water)", "type": "imine formation with methylamine", "delta_h_kcal_per_mol": -5.0, "gibbs_energy_of_reaction_kcal_per_mol": -3.5}
{"reaction": "O=CCC=Cc1cccc(O)c1 + O (water) → O=CCC(O)Cc1cccc(O)c1", "type": "addition of water to the C=C bond", "delta_h_kcal_per_mol": -11.2, "gibbs_energy_of_reaction_kcal_per_mol": 0.8}
{"reaction": "O=CCC=Cc1cccc([N+](=O)[O-])c1 + CN (methylamine) → CN=CCC=Cc1cccc([N+](=O)[O-])c1 + O (water)", "type": "imine formation with methylamine", "delta_h_kcal_per_mol": -5.1, "gibbs_energy_of_reaction_kcal_per_mol": -3.6}
{"reaction": "O=CCC=Cc1cccc([N+](=O)[O-])c1 + O (water) → O=CCC(O)Cc1cccc([N+](=O)[O-])c1", "type": "addition of water to the C=C bond", "delta_h_kcal_per_mol": -11.4, "gibbs_energy_of_reaction_kcal_per_mol": 0.9}
{"reaction": "O=Cc1cccc(C=CCBr)c1 + ClCl (chlorine) → O=Cc1cccc(C=CC(Cl)Br)c1 + Cl (hydrogen chloride)", "type": "chlorination of a saturated carbon", "delta_h_kcal_per_mol": -25.7, "gibbs_energy_of_reaction_kcal_per_mol": -25.0}
{"reaction": "O=Cc1cccc(C=CCBr)c1 + O (water) → O=Cc1cccc(C(O)CCBr)c1", "type": "addition of water to the C=C bond", "delta_h_kcal_per_mol": -8.7, "gibbs_energy_of_reaction_kcal_per_mol": 3.0}
{"reaction": "O=Cc1cccc(C=CCC2CC2)c1 + Cl (hydrogen chloride) → O=Cc1cccc(CC(Cl)CC2CC2)c1", "type": "addition of hydrogen chloride to the C=C bond", "delta_h_kcal_per_mol": -14.1, "gibbs_energy_of_reaction_kcal_per_mol": -2.7}
{"reaction": "O=Cc1cccc(C=CCC2CC2)c1 + [H][H] (hydrogen) → CCCCC=Cc1cccc(C=O)c1", "type": "opening of the three-membered ring with hydrogen", "delta_h_kcal_per_mol": -36.1, "gibbs_energy_of_reaction_kcal_per_mol": -28.5}
{"reaction": "O=Cc1cccc(C=CCCO)c1 → O=CCC=Cc1cccc(C=O)c1 + [H][H] (hydrogen)", "type": "loss of hydrogen from the alcohol", "delta_h_kcal_per_mol": 18.3, "gibbs_energy_of_reaction_kcal_per_mol": 9.3}
{"reaction": "O=Cc1cccc(C=CCCO)c1 + O (water) → OCCC=Cc1cccc(C(O)O)c1", "type": "hydration of the carbonyl group", "delta_h_kcal_per_mol": -3.3, "gibbs_energy_of_reaction_kcal_per_mol": 8.2}